# Conformers, calculated (isolated molecules, atoms numbered as in the SMILES, hydrogens last, machine-learned potential, ±0.4 kJ/mol)

## C#CCC[C@@H](Cl)CC

conformer  shape                                                  relative energy (kJ/mol)
1          C2-C3-C4-C5 62°; C3-C4-C5-Cl6 64°; C4-C5-C7-C8 176°    0.00
2          C2-C3-C4-C5 62°; C3-C4-C5-Cl6 67°; C4-C5-C7-C8 -56°    2.53
3          C2-C3-C4-C5 62°; C3-C4-C5-Cl6 64°; C4-C5-C7-C8 67°     2.76
4          C2-C3-C4-C5 176°; C3-C4-C5-Cl6 62°; C4-C5-C7-C8 175°   2.84
5          C2-C3-C4-C5 -57°; C3-C4-C5-Cl6 179°; C4-C5-C7-C8 -54°  4.92

## CC[C@@H]1CCN(CN)C(=O)C1

conformer  shape                                                   relative energy (kJ/mol)
1          C1-C2-C3-C4 -67°; C5-N6-C7-N8 91°; N6-C7-N8-H24 62°     0.00
2          C1-C2-C3-C4 -177°; C5-N6-C7-N8 -111°; N6-C7-N8-H24 57°  0.61
3          C1-C2-C3-C4 -177°; C5-N6-C7-N8 81°; N6-C7-N8-H24 -166°  1.79
4          C1-C2-C3-C4 57°; C5-N6-C7-N8 -111°; N6-C7-N8-H24 57°    4.54
5          C1-C2-C3-C4 58°; C5-N6-C7-N8 81°; N6-C7-N8-H24 -166°    5.50

## CO[C@@H](N[C@@H]1CCC[C@@H](NCOc2nnc[nH]2)O1)[N@@]1C[C@H]1C

conformer  shape                                                                                                                                relative energy (kJ/mol)
1          C1-O2-C3-N4 -64°; O2-C3-N4-C5 -45°; C3-N4-C5-C6 -58°; C8-C9-N10-C11 60°; C9-N10-C11-O12 -103°; N4 on C5 axial; N10 on C9 equatorial  0.00
2          C1-O2-C3-N4 64°; O2-C3-N4-C5 55°; C3-N4-C5-C6 75°; C8-C9-N10-C11 -63°; C9-N10-C11-O12 -53°                                           3.69
3          C1-O2-C3-N4 174°; O2-C3-N4-C5 -49°; C3-N4-C5-C6 -65°; C8-C9-N10-C11 -66°; C9-N10-C11-O12 -56°                                        15.40
4          C1-O2-C3-N4 70°; O2-C3-N4-C5 -164°; C3-N4-C5-C6 -160°; C8-C9-N10-C11 71°; C9-N10-C11-O12 -151°                                       15.60
5          C1-O2-C3-N4 172°; O2-C3-N4-C5 -109°; C3-N4-C5-C6 -176°; C8-C9-N10-C11 -56°; C9-N10-C11-O12 -60°                                      21.54

## CO[C@@H](N[C@@H]1CCC[C@@H](NCOc2nnc[nH]2)O1)[N@]1C[C@@H]1C

conformer  shape                                                                                                                                relative energy (kJ/mol)
1          C1-O2-C3-N4 -57°; O2-C3-N4-C5 -105°; C3-N4-C5-C6 64°; C8-C9-N10-C11 -170°; C9-N10-C11-O12 62°; N4 on C5 equatorial; N10 on C9 axial  0.00
2          C1-O2-C3-N4 -68°; O2-C3-N4-C5 179°; C3-N4-C5-C6 -174°; C8-C9-N10-C11 -162°; C9-N10-C11-O12 68°                                       30.43

## CO[C@@H](N[C@@H]1CCC[C@H](NCOc2nnc[nH]2)O1)[N@@]1C[C@@H]1C

conformer  shape                                                                                                                                                                       relative energy (kJ/mol)
1          C1-O2-C3-N4 170°; O2-C3-N4-C5 -69°; C3-N4-C5-C6 -166°; C8-C9-N10-C11 -52°; C9-N10-C11-O12 -57°; N4 on C5 equatorial; N10 on C9 equatorial                                   0.00
2          C1-O2-C3-N4 67°; O2-C3-N4-C5 73°; C3-N4-C5-C6 -153°; C8-C9-N10-C11 63°; C9-N10-C11-O12 61°; N4 on C5 equatorial; N10 on C9 equatorial                                       20.20
3          C1-O2-C3-N4 75°; O2-C3-N4-C5 177°; C3-N4-C5-C6 -94°; C8-C9-N10-C11 -171°; C9-N10-C11-O12 -62°; N4 on C5 equatorial; N10 on C9 equatorial; hydrogen bond N17-H···O18 1.98 Å  25.17

## FC(F)c1cnnc(/N=C/c2ccccc2)c1

conformer  shape                                                    relative energy (kJ/mol)
1          F1-C2-C4-C5 -41°; N7-C8-N9-C10 33°; N9-C10-C11-C12 2°    0.00
2          F1-C2-C4-C5 49°; N7-C8-N9-C10 34°; N9-C10-C11-C12 -178°  0.57